Calculated electron affinities of radicals (gas phase, 298.15 K, ±3 kJ/mol):

radical                            anion                               electron affinity (kJ/mol)
[NH]c1cncc(NC(=O)c2ccc3oncc3c2)c1  [NH-]c1cncc(NC(=O)c2ccc3oncc3c2)c1  227
C#Cc1cccc(NC(=O)COC([CH2])=O)c1    C#Cc1cccc(NC(=O)COC([CH2-])=O)c1    259
C#Cc1cccc([N]C(=O)COC(C)=O)c1      C#Cc1cccc([N-]C(=O)COC(C)=O)c1      304
Nc1cncc([N]C(=O)c2ccc3oncc3c2)c1   Nc1cncc([N-]C(=O)c2ccc3oncc3c2)c1   316
[C]#Cc1cccc(NC(=O)COC(C)=O)c1      [C-]#Cc1cccc(NC(=O)COC(C)=O)c1      327